Computed reaction thermochemistry (gas phase, 298.15 K, from a machine-learned potential, ±0.7 kcal/mol)

reaction: type, ΔH (kcal/mol), Gibbs energy of reaction (kcal/mol)
- CN(C)C(=CC1CC=CCC1)C(=O)Cl -> C=CC=C(C(=O)Cl)N(C)C + C=CC=C: reverse of the Diels-Alder reaction with 1,3-butadiene, 35.3, 20.5
- C=CCC(C(=O)Cl)N(C)C -> C=CC=C(C(=O)Cl)N(C)C + [H][H]: reverse of the hydrogenation of the C=C bond, 20.7, 12.3